## Calculated enthalpies of homolysis (isolated molecules, 298.15 K, ±0.5 kcal/mol)

### COCC=NCC#N

bond  radicals formed       enthalpy of homolysis (kcal/mol)
C-N   COCC=[N] + [CH2]C#N   64.9
C-O   C[O] + [CH2]C=NCC#N   73.3
C-H   CO[CH]C=NCC#N + [H]   81.7
C-H   COCC=N[CH]C#N + [H]   83.0
C-O   [CH3] + N#CCN=CC[O]   84.2
C-C   [CH2]OC + [CH]=NCC#N  87.0
C-H   [CH2]OCC=NCC#N + [H]  96.6
C-H   COC[C]=NCC#N + [H]    97.9
C-C   [CH2]N=CCOC + [C]#N   105.5

### COCC=NCC(C)=O

bond  radicals formed          enthalpy of homolysis (kcal/mol)
C-N   COCC=[N] + [CH2]C(C)=O   68.4
C-C   [CH2]N=CCOC + C[C]=O     70.9
C-O   C[O] + [CH2]C=NCC(C)=O   72.5
C-H   COCC=N[CH]C(C)=O + [H]   81.6
C-H   CO[CH]C=NCC(C)=O + [H]   83.8
C-O   [CH3] + CC(=O)CN=CC[O]   83.9
C-C   COCC=NC[C]=O + [CH3]     85.3
C-C   [CH2]OC + [CH]=NCC(C)=O  86.1
C-H   [CH2]C(=O)CN=CCOC + [H]  95.8
C-H   [CH2]OCC=NCC(C)=O + [H]  96.3
C-H   COC[C]=NCC(C)=O + [H]    97.5

### COCC=NCC(F)F

bond  radicals formed         enthalpy of homolysis (kcal/mol)
C-O   C[O] + [CH2]C=NCC(F)F   73.2
C-N   COCC=[N] + [CH2]C(F)F   76.9
C-H   CO[CH]C=NCC(F)F + [H]   82.7
C-C   [CH2]N=CCOC + F[CH]F    83.7
C-O   [CH3] + [O]CC=NCC(F)F   84.2
C-C   [CH2]OC + [CH]=NCC(F)F  86.8
C-H   COCC=N[CH]C(F)F + [H]   88.9
C-H   [CH2]OCC=NCC(F)F + [H]  96.7
C-H   COC[C]=NCC(F)F + [H]    98.2
C-H   COCC=NC[C](F)F + [H]    102.8
C-F   COCC=NC[CH]F + [F]      121.5

### COCC=NCCO

bond  radicals formed       enthalpy of homolysis (kcal/mol)
C-O   C[O] + [CH2]C=NCCO    72.8
C-C   [CH2]N=CCOC + [CH2]O  76.8
C-N   COCC=[N] + [CH2]CO    77.1
C-H   CO[CH]C=NCCO + [H]    81.9
C-O   [CH3] + [O]CC=NCCO    83.8
C-C   [CH2]OC + [CH]=NCCO   86.0
C-H   COCC=N[CH]CO + [H]    86.5
C-H   COCC=NC[CH]O + [H]    95.0
C-O   [CH2]CN=CCOC + [OH]   96.4
C-H   COC[C]=NCCO + [H]     97.3
C-H   [CH2]OCC=NCCO + [H]   97.4
O-H   COCC=NCC[O] + [H]     106.2

### COCC=NCCl

bond  radicals formed      enthalpy of homolysis (kcal/mol)
C-O   C[O] + [CH2]C=NCCl   70.1
C-Cl  [CH2]N=CCOC + [Cl]   71.4
C-N   COCC=[N] + [CH2]Cl   72.3
C-H   CO[CH]C=NCCl + [H]   78.9
C-O   [CH3] + [O]CC=NCCl   83.9
C-H   COCC=N[CH]Cl + [H]   84.9
C-C   [CH2]OC + [CH]=NCCl  86.8
C-H   [CH2]OCC=NCCl + [H]  96.6
C-H   COC[C]=NCCl + [H]    98.1

### COCC=NCS(C)=O

bond  radicals formed          enthalpy of homolysis (kcal/mol)
C-S   [CH2]N=CCOC + C[S]=O     44.1
C-S   COCC=NC[S]=O + [CH3]     56.4
C-O   C[O] + [CH2]C=NCS(C)=O   73.2
C-N   COCC=[N] + [CH2]S(C)=O   76.7
C-H   CO[CH]C=NCS(C)=O + [H]   82.2
C-O   [CH3] + CS(=O)CN=CC[O]   84.4
C-C   [CH2]OC + [CH]=NCS(C)=O  89.2
C-H   COCC=N[CH]S(C)=O + [H]   90.8
C-H   [CH2]OCC=NCS(C)=O + [H]  97.4
C-H   COC[C]=NCS(C)=O + [H]    99.4
C-H   [CH2]S(=O)CN=CCOC + [H]  102.0